**Calculated vibrations (gas phase, harmonic)**

CCC/N=C\CC(C)C, C8H17N:

Frequencies (harmonic, cm-1): 28, 42, 67, 117, 195, 215, 234, 248, 277, 303, 349, 372, 418, 425, 538, 613, 774, 795, 864, 894, 921, 931, 938, 953, 970, 985, 1033, 1088, 1120, 1145, 1154, 1188, 1202, 1254, 1275, 1297, 1306, 1370, 1373, 1380, 1396, 1407, 1414, 1422, 1425, 1480, 1487, 1489, 1494, 1502, 1505, 1512, 1514, 1518, 1715, 3006, 3014, 3025, 3028, 3032, 3032, 3040, 3061, 3067, 3085, 3097, 3098, 3105, 3109, 3111, 3115, 3120
Zero-point energy: 6.514 eV
Entropy at 298.15 K (vibrations below 60 cm^-1 counted as 60): 436.9 J/(mol K)
Rotational constants (GHz): 2.782, 0.795, 0.696

C=C(Cl)CO/C=C/CCO, C7H11ClO2:

Frequencies (harmonic, cm-1): 27, 48, 60, 104, 167, 211, 239, 287, 321, 347, 379, 389, 426, 471, 513, 623, 720, 745, 811, 878, 908, 919, 933, 966, 979, 1032, 1053, 1095, 1142, 1158, 1197, 1224, 1254, 1299, 1319, 1359, 1380, 1384, 1406, 1418, 1432, 1481, 1500, 1520, 1692, 1708, 3004, 3034, 3043, 3088, 3104, 3107, 3167, 3169, 3198, 3270, 3797
Zero-point energy: 4.681 eV
Entropy at 298.15 K (vibrations below 60 cm^-1 counted as 60): 443.2 J/(mol K)
Rotational constants (GHz): 1.663, 0.569, 0.508